## Computed enthalpies of isomers of C10H18N2O3 (gas phase, 298.15 K, ±0.2 kcal/mol)

isomer: enthalpy above the lowest of these (kcal/mol)
COC(=O)N1CCC[C@@H]2CC[C@H](N)O[C@@H]21: 0.0
COC(=O)N1CCC[C@@H]2CC[C@@H](N)O[C@@H]21: 2.0
COC(=O)N1CCC[C@@H]2CC[C@@H](N)O[C@H]21: 4.4
COC(=O)N1CCC[C@@H]2CC[C@H](N)O[C@H]21: 6.8